Calculated positions (Å), relaxed molecules. Atoms in the order of the SMILES, hydrogens last

**OC(O)(CCF)c1ccccc1**

atom x y z
O1 1.989 0.642 -0.012
C2 0.945 -0.248 0.274
O3 1.124 -0.833 1.549
C4 0.907 -1.418 -0.711
C5 2.089 -2.348 -0.594
F6 3.274 -1.662 -0.898
C7 -0.351 0.541 0.216
C8 -1.490 0.029 0.837
C9 -2.696 0.716 0.770
C10 -2.773 1.923 0.082
C11 -1.640 2.435 -0.539
C12 -0.432 1.746 -0.477
H13 2.771 0.116 -0.209
H14 1.176 -0.111 2.181
H15 0.007 -2.003 -0.518
H16 0.836 -1.015 -1.720
H17 2.196 -2.730 0.417
H18 2.012 -3.171 -1.302
H19 -1.424 -0.902 1.382
H20 -3.572 0.313 1.257
H21 -3.710 2.460 0.033
H22 -1.693 3.374 -1.071
H23 0.451 2.144 -0.951

Aromatic bonds: C7:C8, C7:C12, C8:C9, C9:C10, C10:C11, C11:C12

**COC(=O)c1cccc(/C=C\C(=O)O)c1**

atom x y z
C1 0.355 -4.721 -1.636
O2 0.110 -3.311 -1.673
C3 0.156 -2.711 -0.474
O4 0.377 -3.303 0.555
C5 -0.097 -1.249 -0.562
C6 -0.369 -0.613 -1.771
C7 -0.617 0.755 -1.780
C8 -0.577 1.493 -0.605
C9 -0.290 0.866 0.615
C10 -0.262 1.534 1.921
C11 -0.014 2.799 2.308
C12 0.409 3.950 1.492
O13 0.613 3.994 0.304
O14 0.581 5.033 2.284
C15 -0.074 -0.515 0.619
H16 1.352 -4.919 -1.249
H17 -0.376 -5.216 -1.003
H18 0.268 -5.057 -2.662
H19 -0.396 -1.185 -2.685
H20 -0.845 1.254 -2.711
H21 -0.764 2.552 -0.631
H22 -0.467 0.853 2.740
H23 -0.069 3.013 3.366
H24 0.876 5.743 1.698
H25 0.122 -1.038 1.545

Double bonds: C3=O4, C10=C11, C12=O13
Aromatic bonds: C5:C6, C5:C15, C6:C7, C7:C8, C8:C9, C9:C15